Calculated positions (Å), a relaxed molecule. Atoms in the order of the SMILES, hydrogens last

# O=C(CC(F)(F)F)O/N=C/c1ccc(F)cc1

atom  x (Å)   y (Å)   z (Å)
O1    3.114   0.574   0.635
C2    2.699   0.733   -0.471
C3    3.546   1.048   -1.684
C4    3.913   -0.192  -2.462
F5    2.839   -0.808  -2.963
F6    4.705   0.130   -3.492
F7    4.568   -1.076  -1.710
O8    1.394   0.670   -0.855
N9    0.534   0.326   0.217
C10   -0.661  0.260   -0.230
C11   -1.761  -0.088  0.665
C12   -1.544  -0.382  2.016
C13   -2.607  -0.718  2.836
C14   -3.882  -0.756  2.293
F15   -4.909  -1.085  3.087
C16   -4.133  -0.468  0.965
C17   -3.057  -0.133  0.152
H18   3.021   1.716   -2.360
H19   4.468   1.507   -1.341
H20   -0.876  0.456   -1.278
H21   -0.538  -0.347  2.408
H22   -2.464  -0.952  3.881
H23   -5.142  -0.511  0.586
H24   -3.228  0.093   -0.893